Computed reaction energies (gas phase, 298.15 K, from a machine-learned potential, ±0.5 kcal/mol)

reaction	type	reaction enthalpy (kcal/mol)	Gibbs energy of reaction (kcal/mol)
CSC(=O)CC=O + O = CSC(=O)CC(O)O	hydration of the carbonyl group	-10.6	1.7
CSC(=O)CC=O + CO = COC(O)CC(=O)SC	addition of methanol to the carbonyl group	-15.4	-1.8
CSC(=O)CC=O + [H][H] = CSC(=O)CCO	hydrogenation of the C=O bond	-20.6	-11.2
CSC(=O)CC=O + C = CCC=O + CSC=O	exchange of groups with methane	7.1	5.3
CSC(=O)CC=O + OO = CS(=O)C(=O)CC=O + O	oxidation of the sulfur atom with hydrogen peroxide	-42.2	-40.0
CSC(=O)CC=O + C#N = CSC(=O)CC(O)C#N	addition of hydrogen cyanide to the carbonyl group	-15.7	-3.8
CSC(=O)CC=O + ClCl = O=CCC(=O)SCCl + Cl	chlorination of a saturated carbon	-22.9	-22.3
CSC(=O)CC=O + ClCl = CSC(=O)C(Cl)C=O + Cl	chlorination of a saturated carbon	-23.5	-22.9
N=CC=CCCO + O = N=CCC(O)CCO	addition of water to the C=C bond	-11.5	1.2
N=CC=CCCO + [H][H] = NCC=CCCO	hydrogenation of the C=N bond	-20.1	-10.2
N=CC=CCCO + [H][H] = N=CCCCCO	hydrogenation of the C=C bond	-25.0	-15.5
N=CC=CCCO = C=CC=CC=N + O	loss of water	4.2	-6.3
N=CC=CCCO + BrBr = N=CC(Br)C(Br)CCO	addition of bromine to the C=C bond	-23.8	-12.0
N=CC=CCCO + ClCl = N=CC=CCC(O)Cl + Cl	chlorination of a saturated carbon	-34.5	-32.3
N=CC=CCCO + C = C=CC=N + CCCO	exchange of groups with methane	5.6	4.0
N=CC=CCCO = N=CC=CCC=O + [H][H]	loss of hydrogen from the alcohol	17.6	8.9